Computed reaction thermochemistry (gas phase, 298.15 K, ±0.7 kcal/mol)

| reaction | heat of reaction (kcal/mol) |
| --- | --- |
| CSn1cc(Cl)nn1 + hydrogen chloride, Cl = CSn1ccnn1 + chlorine, ClCl | 25.8 |
| CC(C)C(F)(F)F + methylamine, CN = CC(CN)C(F)(F)F + methane, C | -3.5 |
| ClCCC1CN(Cl)CCO1 + hydrogen chloride, Cl = CCC1CN(Cl)CCO1 + chlorine, ClCl | 29.0 |
| CC=CC(=O)CC(=O)c1ccc(F)cc1 = CC#CC(=O)CC(=O)c1ccc(F)cc1 + hydrogen, [H][H] | 44.4 |
| O=[N+]([O-])c1cc(NC(=S)NB(O)O)ccn1 + water, O = OB(O)NC(=S)Nc1ccncc1 + nitric acid, O[N+](=O)[O-] | 27.0 |
| C=CCOCC1CC=CCC1CO = C=CCOCC=CCO + 1,3-butadiene, C=CC=C | 39.5 |